## Vibrations, calculated (gas phase, harmonic)

### OCc1onc2cc(NCOC(F)(F)F)ncc12, C9H8F3N3O3

Harmonic vibrations (cm^-1): 20, 25, 36, 64, 86, 110, 123, 187, 192, 222, 250, 316, 333, 373, 405, 438, 445, 454, 458, 485, 512, 567, 614, 618, 627, 633, 689, 713, 715, 773, 782, 828, 855, 886, 889, 947, 963, 983, 1007, 1090, 1097, 1118, 1179, 1191, 1205, 1249, 1257, 1266, 1285, 1308, 1324, 1352, 1387, 1397, 1420, 1451, 1484, 1503, 1509, 1529, 1553, 1573, 1614, 1694, 3047, 3085, 3103, 3154, 3187, 3226, 3633, 3838
Zero-point energy: 4.955 eV
Entropy at 298.15 K (vibrations below 60 cm^-1 counted as 60): 529.4 J/(mol K)
Rotational constants (GHz): 1.078, 0.174, 0.158

### CC(=O)O[C@@H](CBr)OC(F)(F)F, C5H6BrF3O3

Harmonic vibrations (cm^-1): 23, 48, 53, 64, 92, 99, 147, 208, 226, 239, 334, 420, 447, 486, 528, 588, 618, 644, 655, 686, 740, 836, 900, 954, 1003, 1048, 1072, 1080, 1136, 1213, 1223, 1228, 1265, 1286, 1314, 1396, 1416, 1426, 1479, 1480, 1487, 1834, 3067, 3116, 3132, 3144, 3187, 3192
Zero-point energy: 3.240 eV
Entropy at 298.15 K (vibrations below 60 cm^-1 counted as 60): 483.3 J/(mol K)
Rotational constants (GHz): 0.972, 0.402, 0.319